## Reaction enthalpies from bond strengths (computed, isolated molecules, 298.15 K, bond dissociation enthalpies in kcal/mol, ±0.6 kcal/mol)

CC(=O)c1cnc(Cc2ccccc2)nc1 + Br → Brc1ccccc1 + CC(=O)c1cnc(C)nc1: ΔH 5.9 kcal/mol
  broken: C-C in CC(=O)c1cnc(Cc2ccccc2)nc1 92.7, Br-H in Br 87.2
  formed: C-Br in Brc1ccccc1 82.1, C-H in CC(=O)c1cnc(C)nc1 91.9